Proton affinities of NCC1(F)CCCCC1, computed (isolated molecules, 298.15 K, ±0.5 kcal/mol):

ion formed,atom,proton affinity (kcal/mol)
[NH3+]CC1(F)CCCCC1,N,220.3